# Conformers (calculated, isolated molecules, atoms numbered as in the SMILES, hydrogens last, machine-learned potential, ±0.004 eV)

## C[C@](/C=N/O)(C/C=N/O)c1ncno1

conformer	shape	relative energy (eV)
1	C1-C2-C3-N4 -107°; C3-N4-O5-H19 178°; C1-C2-C6-C7 -173°; C2-C6-C7-N8 113°; C7-N8-O9-H23 180°	0.000
2	C1-C2-C3-N4 -122°; C3-N4-O5-H19 179°; C1-C2-C6-C7 -58°; C2-C6-C7-N8 110°; C7-N8-O9-H23 -179°	0.014
3	C1-C2-C3-N4 -121°; C3-N4-O5-H19 179°; C1-C2-C6-C7 53°; C2-C6-C7-N8 -111°; C7-N8-O9-H23 179°	0.026
4	C1-C2-C3-N4 -6°; C3-N4-O5-H19 -179°; C1-C2-C6-C7 59°; C2-C6-C7-N8 -118°; C7-N8-O9-H23 180°	0.032
5	C1-C2-C3-N4 -121°; C3-N4-O5-H19 179°; C1-C2-C6-C7 -65°; C2-C6-C7-N8 -9°; C7-N8-O9-H23 178°	0.033

## CC(=O)C[C@H](N=O)c1ccncc1

conformer	shape	relative energy (eV)
1	C1-C2-C4-C5 152°; C2-C4-C5-N6 -67°; C4-C5-N6-O7 2°; C4-C5-C8-C9 -115°	0.000
2	C1-C2-C4-C5 -160°; C2-C4-C5-N6 -164°; C4-C5-N6-O7 -1°; C4-C5-C8-C9 -105°	0.025
3	C1-C2-C4-C5 -164°; C2-C4-C5-N6 -170°; C4-C5-N6-O7 106°; C4-C5-C8-C9 70°	0.033
4	C1-C2-C4-C5 -160°; C2-C4-C5-N6 -172°; C4-C5-N6-O7 103°; C4-C5-C8-C9 71°	0.034
5	C1-C2-C4-C5 170°; C2-C4-C5-N6 -70°; C4-C5-N6-O7 141°; C4-C5-C8-C9 -132°	0.056

## CN(C)C[C@](C)(CCO)n1nc(B(O)O)nc1Cl

conformer	shape	relative energy (eV)
1	C1-N2-C4-C5 -117°; N2-C4-C5-C6 62°; C4-C5-C7-C8 -71°; C5-C7-C8-O9 178°; C7-C8-O9-H34 -61°	0.000
2	C1-N2-C4-C5 -112°; N2-C4-C5-C6 60°; C4-C5-C7-C8 -79°; C5-C7-C8-O9 63°; C7-C8-O9-H34 -176°	0.006
3	C1-N2-C4-C5 74°; N2-C4-C5-C6 167°; C4-C5-C7-C8 54°; C5-C7-C8-O9 178°; C7-C8-O9-H34 -57°	0.022
4	C1-N2-C4-C5 69°; N2-C4-C5-C6 -93°; C4-C5-C7-C8 73°; C5-C7-C8-O9 -58°; C7-C8-O9-H34 -68°	0.102
5	C1-N2-C4-C5 135°; N2-C4-C5-C6 172°; C4-C5-C7-C8 -76°; C5-C7-C8-O9 -78°; C7-C8-O9-H34 -65°	0.110